Calculated positions (Å) and forces (eV/Å, ±0.009), a distorted molecule. Atoms in the order of the SMILES, hydrogens last

O=[N+]([O-])OCOc1ccccc1

Energy above the relaxed shape: 2.436 eV

atom,x (Å),y (Å),z (Å),Fx (eV/Å),Fy (eV/Å),Fz (eV/Å)
O1,-0.798,-3.785,1.530,0.106,-0.168,0.025
N2,-1.268,-2.707,1.738,-0.178,0.256,-0.205
O3,-1.571,-2.178,2.772,-0.046,-0.144,0.064
O4,-1.503,-1.982,0.532,0.405,-0.770,-0.331
C5,-1.888,-0.627,0.755,-5.874,-3.254,0.133
O6,-1.098,0.062,1.424,9.015,5.637,-2.282
C7,0.066,0.561,0.157,-0.316,0.092,2.041
C8,0.163,-0.036,-1.094,-0.687,-0.400,0.635
C9,1.109,0.444,-1.999,0.047,0.124,0.046
C10,1.953,1.491,-1.659,-0.055,-0.004,0.122
C11,1.851,2.069,-0.396,0.073,0.034,-0.236
C12,0.911,1.609,0.512,-0.719,-0.392,0.671
H13,-2.621,-0.577,1.551,-2.121,-1.237,-0.558
H14,-2.307,-0.337,-0.207,0.358,0.254,-0.140
H15,-0.457,-0.877,-1.364,-0.012,-0.023,-0.038
H16,1.186,-0.022,-2.971,-0.036,-0.031,0.028
H17,2.687,1.850,-2.366,-0.008,-0.004,0.012
H18,2.504,2.884,-0.118,-0.019,0.002,0.029
H19,0.813,2.046,1.495,0.066,0.029,-0.014